Computed conformers (isolated molecules, atoms numbered as in the SMILES, hydrogens last, machine-learned potential, ±0.4 kJ/mol)

**Nc1nnnn1C(=O)Nc1nc(F)cc(C(F)(F)F)n1**

| conformer | shape | ΔE (kJ/mol) |
| --- | --- | --- |
| 1 | H21-N1-C2-N3 -168°; N5-N6-C7-O8 177°; N6-C7-N9-C10 180°; C7-N9-C10-N11 4°; C14-C15-C16-F17 3°; hydrogen bond N1-H···O8 2.13 Å | 0.0 |
| 2 | H21-N1-C2-N3 -15°; N5-N6-C7-O8 177°; N6-C7-N9-C10 180°; C7-N9-C10-N11 -177°; C14-C15-C16-F17 -2°; hydrogen bond N1-H···O8 2.13 Å | 0.1 |
| 3 | H21-N1-C2-N3 -14°; N5-N6-C7-O8 155°; N6-C7-N9-C10 -39°; C7-N9-C10-N11 169°; C14-C15-C16-F17 117°; hydrogen bond N1-H···O8 2.18 Å | 19.1 |
| 4 | H21-N1-C2-N3 157°; N5-N6-C7-O8 -155°; N6-C7-N9-C10 36°; C7-N9-C10-N11 15°; C14-C15-C16-F17 -123°; hydrogen bond N1-H···O8 2.16 Å | 19.3 |

**Nc1nnnn1C[C@@H](CO)/N=C/N1CC[C@@H]2CCCCC[C@H]2C1**

| conformer | shape | ΔE (kJ/mol) |
| --- | --- | --- |
| 1 | H24-N1-C2-N3 -11°; N5-N6-C7-C8 105°; N6-C7-C8-C9 -53°; C7-C8-C9-O10 -175°; C8-C9-O10-H31 -70°; hydrogen bond N1-H···N11 2.06 Å | 0.0 |
| 2 | H24-N1-C2-N3 -10°; N5-N6-C7-C8 101°; N6-C7-C8-C9 -54°; C7-C8-C9-O10 -169°; C8-C9-O10-H31 -168°; hydrogen bond N1-H···N11 2.09 Å | 4.9 |
| 3 | H24-N1-C2-N3 19°; N5-N6-C7-C8 106°; N6-C7-C8-C9 -180°; C7-C8-C9-O10 -59°; C8-C9-O10-H31 -177° | 8.8 |
| 4 | H24-N1-C2-N3 -135°; N5-N6-C7-C8 83°; N6-C7-C8-C9 63°; C7-C8-C9-O10 178°; C8-C9-O10-H31 -54° | 22.1 |
| 5 | H24-N1-C2-N3 -143°; N5-N6-C7-C8 -86°; N6-C7-C8-C9 55°; C7-C8-C9-O10 48°; C8-C9-O10-H31 -86°; hydrogen bond O10-H···N5 2.18 Å | 26.8 |

**Nc1nnnn1C[C@@H](CO)/N=C/N1CC[C@H]2CCCCC[C@H]2C1**

| conformer | shape | ΔE (kJ/mol) |
| --- | --- | --- |
| 1 | H24-N1-C2-N3 -136°; N5-N6-C7-C8 96°; N6-C7-C8-C9 -51°; C7-C8-C9-O10 -52°; C8-C9-O10-H31 85°; hydrogen bond N1-H···N11 2.15 Å; hydrogen bond O10-H···N5 2.21 Å | 0.0 |
| 2 | H24-N1-C2-N3 -136°; N5-N6-C7-C8 96°; N6-C7-C8-C9 -49°; C7-C8-C9-O10 -53°; C8-C9-O10-H31 84°; hydrogen bond N1-H···N11 2.12 Å; hydrogen bond O10-H···N5 2.20 Å | 10.5 |
| 3 | H24-N1-C2-N3 -11°; N5-N6-C7-C8 84°; N6-C7-C8-C9 54°; C7-C8-C9-O10 60°; C8-C9-O10-H31 46°; hydrogen bond N1-H···O10 2.02 Å; hydrogen bond O10-H···N11 2.26 Å | 12.2 |
| 4 | H24-N1-C2-N3 -10°; N5-N6-C7-C8 100°; N6-C7-C8-C9 -56°; C7-C8-C9-O10 -169°; C8-C9-O10-H31 -169°; hydrogen bond N1-H···N11 2.08 Å | 19.0 |
| 5 | H24-N1-C2-N3 -141°; N5-N6-C7-C8 106°; N6-C7-C8-C9 -47°; C7-C8-C9-O10 78°; C8-C9-O10-H31 47°; hydrogen bond N1-H···N11 2.08 Å; hydrogen bond O10-H···N11 2.24 Å | 22.3 |

**Nc1nnnn1C[C@@H](CO)/N=C\N1CC[C@@H]2CCCCC[C@@H]2C1**

| conformer | shape | ΔE (kJ/mol) |
| --- | --- | --- |
| 1 | H24-N1-C2-N3 -143°; N5-N6-C7-C8 83°; N6-C7-C8-C9 59°; C7-C8-C9-O10 59°; C8-C9-O10-H31 49°; hydrogen bond N1-H···O10 2.05 Å; hydrogen bond O10-H···N11 2.25 Å | 0.0 |
| 2 | H24-N1-C2-N3 -143°; N5-N6-C7-C8 83°; N6-C7-C8-C9 59°; C7-C8-C9-O10 59°; C8-C9-O10-H31 49°; hydrogen bond N1-H···O10 2.05 Å; hydrogen bond O10-H···N11 2.26 Å | 7.6 |
| 3 | H24-N1-C2-N3 -12°; N5-N6-C7-C8 84°; N6-C7-C8-C9 60°; C7-C8-C9-O10 58°; C8-C9-O10-H31 49°; hydrogen bond N1-H···O10 2.05 Å; hydrogen bond O10-H···N11 2.26 Å | 13.6 |
| 4 | H24-N1-C2-N3 -10°; N5-N6-C7-C8 91°; N6-C7-C8-C9 164°; C7-C8-C9-O10 61°; C8-C9-O10-H31 48°; hydrogen bond O10-H···N11 2.22 Å | 21.5 |
| 5 | H24-N1-C2-N3 -4°; N5-N6-C7-C8 83°; N6-C7-C8-C9 85°; C7-C8-C9-O10 -58°; C8-C9-O10-H31 -155°; hydrogen bond N1-H···O10 2.06 Å | 35.5 |